## Reaction enthalpies from bond strengths (calculated, gas phase, 298.15 K, bond dissociation enthalpies in kcal/mol, ±0.6 kcal/mol)

CCC1CCC(c2ccc(OC)cc2)C1=O + O -> CCC1CCC(O)C1=O + COc1ccccc1; broken C-C in CCC1CCC(c2ccc(OC)cc2)C1=O 94.3, O-H in O 118.6; formed C-O in CCC1CCC(O)C1=O 87.2, C-H in COc1ccccc1 113.7; ΔH 212.9 - 200.9 = 12.0 kcal/mol